Molecules relaxed and distorted, calculated positions (Å). Atoms in the order of the SMILES, hydrogens last

CC(C)(C)CC(=O)OCC1CCC1

501 meV higher:
{"atoms": ["C", "C", "C", "C", "C", "C", "O", "O", "C", "C", "C", "C", "C", "H", "H", "H", "H", "H", "H", "H", "H", "H", "H", "H", "H", "H", "H", "H", "H", "H", "H", "H", "H"],
 "positions": [[-2.606, -0.106, -1.715], [-2.457, 0.055, -0.127], [-1.602, -1.066, 0.369], [-3.827, 0.007, 0.48], [-1.83, 1.408, 0.174], [-0.399, 1.519, -0.263], [-0.036, 1.705, -1.442], [0.527, 1.375, 0.714], [1.877, 1.379, 0.362], [2.342, 0.0, -0.082], [2.379, -1.109, 0.926], [3.744, -1.511, 0.312], [3.862, -0.142, -0.296], [-1.612, -0.071, -2.185], [-3.11, -1.065, -1.906], [-3.203, 0.672, -2.102], [-1.444, -0.983, 1.46], [-0.612, -1.126, -0.098], [-2.07, -2.07, 0.213], [-3.786, 0.13, 1.543], [-4.455, 0.837, 0.136], [-4.334, -0.895, 0.248], [-2.382, 2.202, -0.288], [-1.881, 1.507, 1.279], [2.019, 2.17, -0.431], [2.396, 1.701, 1.293], [1.8, -0.265, -0.989], [2.512, -0.707, 1.922], [1.557, -1.811, 0.94], [3.572, -2.319, -0.455], [4.497, -1.877, 0.974], [4.241, -0.067, -1.331], [4.408, 0.529, 0.354]]}

Relaxed:
{"atoms": ["C", "C", "C", "C", "C", "C", "O", "O", "C", "C", "C", "C", "C", "H", "H", "H", "H", "H", "H", "H", "H", "H", "H", "H", "H", "H", "H", "H", "H", "H", "H", "H", "H"],
 "positions": [[-2.603, -0.111, -1.678], [-2.455, 0.052, -0.167], [-1.612, -1.09, 0.395], [-3.838, 0.026, 0.479], [-1.81, 1.411, 0.178], [-0.387, 1.521, -0.296], [-0.05, 1.69, -1.442], [0.484, 1.384, 0.721], [1.876, 1.4, 0.352], [2.336, 0.04, -0.095], [2.384, -1.104, 0.943], [3.717, -1.56, 0.31], [3.856, -0.151, -0.306], [-1.638, -0.086, -2.18], [-3.086, -1.064, -1.9], [-3.218, 0.686, -2.097], [-1.463, -0.98, 1.469], [-0.631, -1.13, -0.08], [-2.109, -2.045, 0.214], [-3.767, 0.115, 1.563], [-4.457, 0.846, 0.109], [-4.347, -0.911, 0.248], [-2.38, 2.207, -0.302], [-1.835, 1.557, 1.257], [2.03, 2.145, -0.428], [2.398, 1.701, 1.259], [1.787, -0.263, -0.986], [2.536, -0.705, 1.948], [1.558, -1.81, 0.965], [3.551, -2.312, -0.46], [4.505, -1.904, 0.976], [4.243, -0.066, -1.318], [4.423, 0.511, 0.35]]}

CC#C/C=C/C=C\C(C)(C)C

4926 meV higher:
{"atoms": ["C", "C", "C", "C", "C", "C", "C", "C", "C", "C", "C", "H", "H", "H", "H", "H", "H", "H", "H", "H", "H", "H", "H", "H", "H", "H", "H"],
 "positions": [[-0.825, -2.324, 4.933], [-0.789, -1.156, 4.065], [-0.766, -0.389, 3.171], [-0.796, 0.707, 2.201], [-0.357, 0.678, 0.99], [-0.395, 1.649, 0.123], [-0.005, 1.732, -1.215], [0.527, 0.54, -2.121], [-0.6, -0.649, -2.402], [1.873, -0.21, -1.576], [0.752, 1.153, -3.513], [-1.854, -2.444, 5.471], [-0.54, -3.282, 4.461], [-0.261, -2.18, 5.782], [-1.019, 1.736, 2.544], [-0.065, -0.509, 0.649], [-0.78, 2.563, 0.469], [-0.032, 2.593, -1.855], [-0.197, -1.447, -2.777], [-1.595, -0.129, -2.711], [-0.775, -1.116, -1.24], [1.553, -0.694, -0.519], [2.513, 0.643, -1.5], [2.041, -0.827, -2.296], [-0.24, 1.383, -3.852], [1.072, 0.156, -4.115], [1.453, 1.76, -3.492]]}

Relaxed:
{"atoms": ["C", "C", "C", "C", "C", "C", "C", "C", "C", "C", "C", "H", "H", "H", "H", "H", "H", "H", "H", "H", "H", "H", "H", "H", "H", "H", "H"],
 "positions": [[-0.829, -2.348, 5.007], [-0.797, -1.27, 4.026], [-0.765, -0.38, 3.207], [-0.739, 0.687, 2.269], [-0.374, 0.54, 0.979], [-0.359, 1.655, 0.053], [-0.014, 1.648, -1.248], [0.453, 0.492, -2.11], [-0.624, -0.595, -2.206], [1.759, -0.104, -1.573], [0.716, 1.027, -3.518], [-1.836, -2.483, 5.399], [-0.51, -3.287, 4.559], [-0.168, -2.128, 5.843], [-1.031, 1.667, 2.628], [-0.085, -0.443, 0.638], [-0.667, 2.605, 0.477], [-0.076, 2.605, -1.758], [-0.289, -1.39, -2.873], [-1.549, -0.181, -2.605], [-0.847, -1.038, -1.237], [1.64, -0.522, -0.576], [2.535, 0.66, -1.524], [2.104, -0.899, -2.236], [-0.19, 1.455, -3.948], [1.059, 0.225, -4.174], [1.484, 1.803, -3.501]]}

Cl/N=C\C=C\Cc1ccccc1

2225 meV higher:
{"atoms": ["Cl", "N", "C", "C", "C", "C", "C", "C", "C", "C", "C", "C", "H", "H", "H", "H", "H", "H", "H", "H", "H", "H"],
 "positions": [[-2.333, -2.841, 1.482], [-2.117, -2.068, 2.999], [-1.45, -1.119, 2.921], [-0.67, -0.416, 1.839], [0.033, 0.654, 1.87], [0.814, 1.398, 0.863], [0.588, 0.814, -0.56], [-0.414, 1.167, -1.341], [-0.535, 0.56, -2.536], [0.406, -0.475, -2.981], [1.365, -0.803, -2.104], [1.579, -0.222, -0.919], [-1.235, -0.536, 3.794], [-0.834, -0.932, 0.842], [0.057, 1.121, 2.884], [0.453, 2.414, 0.887], [1.787, 1.475, 1.144], [-1.075, 1.94, -1.089], [-1.304, 0.788, -3.311], [0.293, -0.908, -3.934], [2.171, -1.575, -2.445], [2.32, -0.466, -0.24]]}

Relaxed:
{"atoms": ["Cl", "N", "C", "C", "C", "C", "C", "C", "C", "C", "C", "C", "H", "H", "H", "H", "H", "H", "H", "H", "H", "H"],
 "positions": [[-2.384, -2.875, 1.457], [-2.136, -2.063, 2.972], [-1.379, -1.029, 2.907], [-0.699, -0.427, 1.776], [0.043, 0.676, 1.945], [0.789, 1.398, 0.862], [0.66, 0.777, -0.5], [-0.376, 1.15, -1.354], [-0.52, 0.549, -2.6], [0.373, -0.437, -3.005], [1.409, -0.817, -2.159], [1.55, -0.212, -0.915], [-1.251, -0.553, 3.877], [-0.809, -0.885, 0.804], [0.125, 1.104, 2.94], [0.438, 2.434, 0.837], [1.843, 1.45, 1.149], [-1.075, 1.914, -1.041], [-1.328, 0.849, -3.251], [0.262, -0.906, -3.972], [2.106, -1.583, -2.467], [2.356, -0.513, -0.258]]}

O=[N+]([O-])/C(C[SiH3])=N/O

Relaxed:
{"atoms": ["O", "N", "O", "C", "C", "Si", "N", "O", "H", "H", "H", "H", "H", "H"],
 "positions": [[-1.382, 1.707, -2.144], [-0.607, 0.85, -1.772], [-0.119, -0.028, -2.475], [-0.193, 0.821, -0.349], [0.913, -0.081, 0.028], [0.318, -1.815, 0.495], [-0.904, 1.573, 0.394], [-0.491, 1.477, 1.713], [1.617, -0.169, -0.797], [1.417, 0.347, 0.894], [1.496, -2.61, 0.884], [-0.619, -1.716, 1.627], [-0.356, -2.437, -0.656], [-1.091, 2.08, 2.159]]}

2417 meV higher:
{"atoms": ["O", "N", "O", "C", "C", "Si", "N", "O", "H", "H", "H", "H", "H", "H"],
 "positions": [[-1.417, 1.668, -2.135], [-0.506, 0.84, -1.75], [-0.15, 0.026, -2.417], [-0.27, 0.796, -0.382], [0.952, -0.056, 0.119], [0.347, -1.849, 0.541], [-0.953, 1.53, 0.452], [-0.37, 1.542, 1.658], [1.631, -0.115, -0.838], [1.441, 0.344, 0.882], [1.695, -2.537, 0.777], [-0.427, -1.74, 1.713], [-0.249, -2.547, -0.645], [-1.212, 2.084, 2.253]]}

CC(=O)O[C@@H](C)CN

263 meV higher:
{"atoms": ["C", "C", "O", "O", "C", "C", "C", "N", "H", "H", "H", "H", "H", "H", "H", "H", "H", "H", "H"],
 "positions": [[-0.289, 1.373, 2.481], [0.297, 1.235, 1.113], [1.095, 1.918, 0.579], [-0.177, 0.036, 0.567], [0.359, -0.251, -0.735], [1.733, -0.909, -0.582], [-0.693, -1.167, -1.407], [-2.009, -0.555, -1.559], [-0.027, 0.557, 3.161], [-1.416, 1.376, 2.457], [0.023, 2.376, 2.913], [0.428, 0.669, -1.32], [2.468, -0.267, -0.124], [1.591, -1.835, -0.034], [2.132, -1.142, -1.609], [-0.806, -2.088, -0.79], [-0.29, -1.443, -2.376], [-2.333, -0.243, -0.663], [-1.975, 0.249, -2.154]]}

Relaxed:
{"atoms": ["C", "C", "O", "O", "C", "C", "C", "N", "H", "H", "H", "H", "H", "H", "H", "H", "H", "H", "H"],
 "positions": [[-0.32, 1.409, 2.491], [0.286, 1.209, 1.133], [1.069, 1.955, 0.604], [-0.164, 0.071, 0.573], [0.356, -0.25, -0.738], [1.706, -0.918, -0.605], [-0.683, -1.15, -1.381], [-2.003, -0.567, -1.559], [-0.036, 0.584, 3.14], [-1.406, 1.409, 2.414], [0.026, 2.347, 2.907], [0.447, 0.684, -1.295], [2.418, -0.254, -0.124], [1.616, -1.832, -0.018], [2.09, -1.177, -1.591], [-0.785, -2.051, -0.772], [-0.305, -1.464, -2.354], [-2.357, -0.251, -0.666], [-1.951, 0.247, -2.157]]}

COCC[C@@H](C=O)c1ccc(C#N)cc1

2240 meV higher:
{"atoms": ["C", "O", "C", "C", "C", "C", "O", "C", "C", "C", "C", "C", "N", "C", "C", "H", "H", "H", "H", "H", "H", "H", "H", "H", "H", "H", "H", "H"],
 "positions": [[-0.558, 1.463, 3.007], [-0.589, 1.848, 1.789], [0.761, 1.66, 1.23], [0.746, 2.003, -0.257], [-0.353, 1.18, -1.063], [-0.321, 1.617, -2.487], [0.411, 2.32, -2.997], [-0.227, -0.241, -0.937], [0.832, -0.903, -1.493], [0.955, -2.369, -1.348], [-0.008, -3.104, -0.634], [0.302, -4.526, -0.43], [0.4, -5.608, -0.293], [-0.955, -2.361, 0.087], [-1.126, -0.958, -0.121], [0.067, 2.135, 3.551], [-0.357, 0.445, 3.241], [-1.621, 1.703, 3.354], [1.492, 2.223, 1.772], [1.039, 0.581, 1.344], [0.646, 3.141, -0.331], [1.759, 1.72, -0.696], [-1.34, 1.467, -0.679], [-1.224, 1.106, -3.078], [1.468, -0.427, -2.154], [1.713, -2.797, -1.833], [-1.662, -2.915, 0.697], [-1.974, -0.539, 0.38]]}

Relaxed:
{"atoms": ["C", "O", "C", "C", "C", "C", "O", "C", "C", "C", "C", "C", "N", "C", "C", "H", "H", "H", "H", "H", "H", "H", "H", "H", "H", "H", "H", "H"],
 "positions": [[-0.623, 1.521, 3.11], [-0.562, 1.845, 1.74], [0.729, 1.625, 1.213], [0.719, 1.98, -0.256], [-0.364, 1.222, -1.022], [-0.371, 1.586, -2.49], [0.435, 2.312, -3.017], [-0.232, -0.276, -0.885], [0.806, -0.951, -1.531], [0.96, -2.322, -1.384], [0.069, -3.034, -0.579], [0.225, -4.451, -0.419], [0.354, -5.595, -0.287], [-0.972, -2.371, 0.071], [-1.117, -1.0, -0.087], [0.076, 2.129, 3.691], [-0.386, 0.464, 3.273], [-1.636, 1.719, 3.448], [1.462, 2.242, 1.746], [1.012, 0.574, 1.356], [0.553, 3.05, -0.379], [1.696, 1.759, -0.686], [-1.343, 1.505, -0.626], [-1.18, 1.118, -3.081], [1.501, -0.4, -2.153], [1.762, -2.844, -1.885], [-1.656, -2.929, 0.694], [-1.914, -0.478, 0.427]]}